## Bonds broken and formed (computed, isolated molecules, 298.15 K, bond dissociation enthalpies in kcal/mol, from a machine-learned potential, ±0.5 kcal/mol)

FCC#CCC1CC1 + CCl → C + FCC#CC(Cl)C1CC1
Broken: H-C in FCC#CCC1CC1 85.8, C-Cl in CCl 83.6
Formed: H-C in C 104.7, C-Cl in FCC#CC(Cl)C1CC1 68.1
ΔH = 169.4 - 172.8 = -3.4 kcal/mol